# Computed vibrations of OB(O)c1nnsn1, CH2BN3O2S (isolated molecules, harmonic)

Vibrational wavenumbers, cm⁻¹: 32, 154, 160, 333, 418, 446, 510, 566, 576, 623, 637, 760, 805, 873, 948, 974, 1022, 1171, 1236, 1351, 1451, 1494, 3876, 3881
Zero-point energy: 34.7 kcal/mol
Entropy at 298.15 K (vibrations below 60 cm^-1 counted as 60): 356.4 J/(mol K)
Rotational constants (GHz): 4.493, 1.176, 0.932